**Calculated enthalpies of isomers of C10H11NO (gas phase, 298.15 K, ±2 kJ/mol)**

isomer,ΔH relative to the lowest isomer listed (kJ/mol)
CCCOc1cccc(C#N)c1,0.0
C=Cc1cccnc1CC(C)=O,8.1
C=CCc1cccnc1C(C)=O,20.4
CCc1cccc(OCC#N)c1,25.9
C=Cc1cccc(NCC=O)c1,43.9
C=C(C)c1ncccc1[C@H]1CO1,125.2
C#Cc1cccc(OCCN)c1,158.8
C#CCOc1cccc(CN)c1,184.9